Conformers of FCCC[C@H](Cl)c1ccc(Cl)cc1, calculated (gas phase, atoms numbered as in the SMILES, hydrogens last, machine-learned potential, ±0.4 kJ/mol)

| conformer | shape | relative energy (kJ/mol) |
| --- | --- | --- |
| 1 | F1-C2-C3-C4 -54°; C2-C3-C4-C5 -54°; C3-C4-C5-Cl6 -56°; C4-C5-C7-C8 -111° | 0.0 |
| 2 | F1-C2-C3-C4 -68°; C2-C3-C4-C5 72°; C3-C4-C5-Cl6 -177°; C4-C5-C7-C8 -115° | 0.1 |
| 3 | F1-C2-C3-C4 62°; C2-C3-C4-C5 -179°; C3-C4-C5-Cl6 -63°; C4-C5-C7-C8 -118° | 0.5 |
| 4 | F1-C2-C3-C4 -63°; C2-C3-C4-C5 178°; C3-C4-C5-Cl6 -177°; C4-C5-C7-C8 -119° | 1.0 |
| 5 | F1-C2-C3-C4 55°; C2-C3-C4-C5 57°; C3-C4-C5-Cl6 178°; C4-C5-C7-C8 54° | 2.6 |